Reaction enthalpies from bond strengths, computed (isolated molecules, 298.15 K, bond dissociation enthalpies in kcal/mol, machine-learned potential, ±0.5 kcal/mol):

CC(C)(C)c1cn[nH]c1 + hydrogen sulfide, S → Sc1cn[nH]c1 + isobutane, CC(C)C: ΔH 6.5 kcal/mol
  broken: C-C in CC(C)(C)c1cn[nH]c1 106.9, S-H in hydrogen sulfide, S 90.9
  formed: C-S in Sc1cn[nH]c1 94.5, C-H in isobutane, CC(C)C 96.8

CC(C)(C)c1cn[nH]n1 + hydrogen, [H][H] → methane, C + CC(C)c1cn[nH]n1: ΔH -10.1 kcal/mol
  broken: C-C in CC(C)(C)c1cn[nH]n1 77.8, H-H in hydrogen, [H][H] 104.1
  formed: C-H in methane, C 104.7, C-H in CC(C)c1cn[nH]n1 87.3

CC(C)(C)c1cnc(Cc2cccnc2)[nH]1 + chlorine, ClCl → CC(C)(C)c1cnc(Cl)[nH]1 + 3-chloromethylpyridine, ClCc1cccnc1: ΔH -14.8 kcal/mol
  broken: C-C in CC(C)(C)c1cnc(Cc2cccnc2)[nH]1 97.7, Cl-Cl in chlorine, ClCl 57.8
  formed: C-Cl in CC(C)(C)c1cnc(Cl)[nH]1 99.0, C-Cl in 3-chloromethylpyridine, ClCc1cccnc1 71.3

CC(C)(C)c1cncnc1C(=O)O + chloromethane, CCl → neopentane, CC(C)(C)C + O=C(O)c1ncncc1Cl: ΔH -0.7 kcal/mol
  broken: C-C in CC(C)(C)c1cncnc1C(=O)O 97.7, C-Cl in chloromethane, CCl 83.6
  formed: C-C in neopentane, CC(C)(C)C 87.6, C-Cl in O=C(O)c1ncncc1Cl 94.4

CC(C)(C)c1cnnnc1 + chloromethane, CCl → Cc1nnncc1C(C)(C)C + hydrogen chloride, Cl: ΔH -9.2 kcal/mol
  broken: C-H in CC(C)(C)c1cnnnc1 106.2, C-Cl in chloromethane, CCl 83.6
  formed: C-C in Cc1nnncc1C(C)(C)C 96.0, H-Cl in hydrogen chloride, Cl 103.0

CC(C)(C)c1cnns1 + hydrogen peroxide, OO → tert-butanol, CC(C)(C)O + Oc1cnns1: ΔH -50.0 kcal/mol
  broken: C-C in CC(C)(C)c1cnns1 106.8, O-O in hydrogen peroxide, OO 50.1
  formed: C-O in tert-butanol, CC(C)(C)O 96.1, C-O in Oc1cnns1 110.8